Relaxed molecules, calculated positions (Å). Atoms in the order of the SMILES, hydrogens last

atom x y z
C1 -1.694 1.788 0.017
N2 -1.768 0.931 0.949
C3 -0.644 0.745 1.774
O4 -0.281 1.566 2.578
C5 -0.001 -0.623 1.630
C6 0.515 -0.834 0.279
C7 0.939 -0.978 -0.840
C8 1.458 -1.174 -2.190
H9 -2.564 1.964 -0.604
H10 -0.789 2.360 -0.185
H11 -0.753 -1.378 1.861
H12 0.797 -0.686 2.368
H13 0.644 -1.251 -2.908
H14 2.047 -2.088 -2.244
H15 2.095 -0.342 -2.484

Bonds of each atom but hydrogen, with their lengths:
C1: N2 1.268, H9 1.083, H10 1.090
N2: C1 1.268, C3 1.407
C3: N2 1.407, O4 1.205, C5 1.518
O4: C3 1.205
C5: C3 1.518, C6 1.461, H11 1.090, H12 1.089
C6: C5 1.461, C7 1.205
C7: C6 1.205, C8 1.460
C8: C7 1.460, H13 1.088, H14 1.089, H15 1.088

Double bonds: C1=N2, C3=O4
Triple bond: C6#C7

SMILES: C=NC(=O)CC#CC

---

atom x y z
C1 0.807 1.853 -2.706
O2 1.524 0.807 -2.066
C3 0.704 -0.155 -1.438
C4 0.476 0.200 0.034
O5 1.696 0.575 0.606
O6 -0.456 1.258 0.038
C7 -0.697 1.819 1.323
C8 -0.051 -0.990 0.786
C9 -1.325 -1.489 0.743
C10 -1.471 -2.677 1.508
C11 -0.300 -3.052 2.106
S12 0.974 -1.967 1.752
H13 0.223 2.430 -1.992
H14 0.141 1.441 -3.469
H15 1.547 2.487 -3.184
H16 1.237 -1.104 -1.477
H17 -0.259 -0.256 -1.942
H18 2.175 1.037 -0.095
H19 -1.434 2.602 1.176
H20 0.216 2.242 1.739
H21 -1.092 1.070 2.009
H22 -2.120 -1.009 0.193
H23 -2.395 -3.224 1.611
H24 -0.126 -3.900 2.746

Bonds of each atom but hydrogen, with their lengths:
C1: O2 1.420, H13 1.088, H14 1.093, H15 1.085
O2: C1 1.420, C3 1.411
C3: O2 1.411, C4 1.531, H16 1.089, H17 1.092
C4: C3 1.531, O5 1.399, O6 1.410, C8 1.503
O5: C4 1.399, H18 0.967
O6: C4 1.410, C7 1.423
C7: O6 1.423, H19 1.085, H20 1.089, H21 1.090
C8: C4 1.503, C9 1.369, S12 1.714
C9: C8 1.369, C10 1.421, H22 1.079
C10: C9 1.421, C11 1.367, H23 1.079
C11: C10 1.367, S12 1.710, H24 1.077
S12: C8 1.714, C11 1.710

Aromatic bonds: C8:C9, C8:S12, C9:C10, C10:C11, C11:S12

SMILES: COC[C@@](O)(OC)c1cccs1

---

atom x y z
C1 1.428 -1.381 2.695
C2 1.341 -1.113 1.522
C3 1.228 -0.782 0.106
C4 1.411 0.735 -0.217
C5 0.236 1.093 -1.146
C6 -0.970 1.595 -0.348
C7 -1.320 0.632 0.787
C8 -1.333 -0.828 0.328
C9 -0.124 -1.165 -0.546
C10 -0.115 -0.257 -1.775
H11 1.511 -1.618 3.727
H12 2.007 -1.339 -0.419
H13 2.366 0.890 -0.717
H14 1.414 1.337 0.690
H15 0.525 1.836 -1.889
H16 -1.820 1.699 -1.027
H17 -0.764 2.586 0.061
H18 -0.586 0.738 1.588
H19 -2.286 0.895 1.220
H20 -1.363 -1.484 1.197
H21 -2.235 -1.027 -0.258
H22 -0.139 -2.225 -0.801
H23 -1.072 -0.245 -2.299
H24 0.659 -0.570 -2.481

Bonds of each atom but hydrogen, with their lengths:
C1: C2 1.206, H11 1.062
C2: C1 1.206, C3 1.459
C3: C2 1.459, C4 1.562, C9 1.549, H12 1.092
C4: C3 1.562, C5 1.540, H13 1.089, H14 1.089
C5: C4 1.540, C6 1.531, C10 1.530, H15 1.090
C6: C5 1.531, C7 1.529, H16 1.093, H17 1.092
C7: C6 1.529, C8 1.531, H18 1.092, H19 1.091
C8: C7 1.531, C9 1.529, H20 1.089, H21 1.094
C9: C3 1.549, C8 1.529, C10 1.528, H22 1.090
C10: C5 1.530, C9 1.528, H23 1.091, H24 1.093

Triple bond: C1#C2

SMILES: C#C[C@@H]1C[C@@H]2CCC[C@H]1C2

---

atom x y z
C1 -3.695 1.723 -1.484
C2 -2.439 1.155 -2.143
C3 -1.718 0.201 -1.246
C4 -0.468 0.376 -0.791
C5 0.210 -0.542 0.098
C6 1.465 -0.353 0.554
C7 2.154 -1.248 1.450
C8 3.403 -1.021 1.891
N9 4.146 -1.884 2.686
H10 -4.373 0.922 -1.191
H11 -3.435 2.284 -0.588
H12 -4.230 2.387 -2.161
H13 -2.725 0.643 -3.067
H14 -1.765 1.965 -2.426
H15 -2.268 -0.681 -0.929
H16 0.085 1.258 -1.099
H17 -0.337 -1.427 0.408
H18 2.004 0.535 0.236
H19 1.628 -2.142 1.774
H20 3.937 -0.135 1.571
H21 3.608 -2.581 3.173
H22 4.819 -1.439 3.286

Bonds of each atom but hydrogen, with their lengths:
C1: C2 1.528, H10 1.090, H11 1.089, H12 1.089
C2: C1 1.528, C3 1.495, H13 1.094, H14 1.091
C3: C2 1.495, C4 1.342, H15 1.087
C4: C3 1.342, C5 1.447, H16 1.086
C5: C4 1.447, C6 1.349, H17 1.086
C6: C5 1.349, C7 1.442, H18 1.086
C7: C6 1.442, C8 1.344, H19 1.087
C8: C7 1.344, N9 1.389, H20 1.083
N9: C8 1.389, H21 1.006, H22 1.005

Double bonds: C3=C4, C5=C6, C7=C8

SMILES: CC/C=C/C=C/C=C/N

---

atom x y z
C1 1.226 0.706 2.448
C2 0.829 -0.139 1.271
O3 0.318 -1.245 1.412
N4 1.074 0.381 0.046
C5 0.827 -0.356 -1.178
C6 -0.529 0.008 -1.772
O7 -0.568 0.639 -2.817
B8 -1.938 -0.418 -1.081
O9 -3.046 -0.019 -1.746
O10 -2.050 -1.137 0.045
H11 0.359 0.828 3.094
H12 1.609 1.682 2.163
H13 1.987 0.171 3.011
H14 1.447 1.311 -0.019
H15 0.858 -1.418 -0.933
H16 1.600 -0.119 -1.906
H17 -2.787 0.466 -2.537
H18 -1.217 -1.340 0.500

Bonds of each atom but hydrogen, with their lengths:
C1: C2 1.502, H11 1.088, H12 1.087, H13 1.087
C2: C1 1.502, O3 1.226, N4 1.353
O3: C2 1.226
N4: C2 1.353, C5 1.450, H14 1.004
C5: N4 1.450, C6 1.524, H15 1.090, H16 1.088
C6: C5 1.524, O7 1.221, B8 1.626
O7: C6 1.221
B8: C6 1.626, O9 1.352, O10 1.341
O9: B8 1.352, H17 0.963
O10: B8 1.341, H18 0.971

Double bonds: C2=O3, C6=O7

SMILES: CC(=O)NCC(=O)B(O)O

---

atom x y z
C1 1.682 -0.865 -1.166
C2 0.252 -0.894 -0.620
C3 0.205 -1.492 0.708
N4 0.161 -1.907 1.789
P5 -0.511 0.816 -0.634
C6 0.361 1.577 0.788
C7 -2.118 0.438 0.163
H8 2.330 -0.278 -0.518
H9 1.685 -0.416 -2.157
H10 2.091 -1.871 -1.232
H11 -0.377 -1.498 -1.279
H12 -0.102 2.543 0.988
H13 1.404 1.758 0.538
H14 0.303 0.962 1.687
H15 -1.996 -0.084 1.113
H16 -2.728 -0.165 -0.507
H17 -2.643 1.377 0.340

Bonds of each atom but hydrogen, with their lengths:
C1: C2 1.531, H8 1.088, H9 1.088, H10 1.088
C2: C1 1.531, C3 1.457, P5 1.873, H11 1.093
C3: C2 1.457, N4 1.159
N4: C3 1.159
P5: C2 1.873, C6 1.833, C7 1.833
C6: P5 1.833, H12 1.090, H13 1.088, H14 1.091
C7: P5 1.833, H15 1.091, H16 1.088, H17 1.090

Triple bond: C3#N4

SMILES: C[C@@H](C#N)P(C)C

---

atom x y z
C1 0.809 -1.328 -3.089
N2 0.018 -0.188 -2.661
C3 0.232 0.350 -1.526
C4 -0.626 1.522 -1.113
C5 -1.533 1.124 0.026
C6 -1.274 1.521 1.335
C7 -2.094 1.101 2.378
C8 -3.181 0.275 2.119
C9 -3.445 -0.131 0.814
C10 -2.624 0.290 -0.225
C11 1.223 -0.110 -0.507
C12 2.315 0.689 -0.171
C13 3.226 0.281 0.797
C14 3.015 -0.929 1.431
F15 3.887 -1.329 2.371
C16 1.935 -1.741 1.136
C17 1.041 -1.323 0.158
H18 1.147 -1.142 -4.107
H19 0.163 -2.206 -3.121
H20 1.671 -1.547 -2.458
H21 0.011 2.351 -0.799
H22 -1.205 1.832 -1.982
H23 -0.426 2.161 1.539
H24 -1.883 1.419 3.389
H25 -3.821 -0.049 2.928
H26 -4.292 -0.770 0.606
H27 -2.821 -0.030 -1.240
H28 2.462 1.637 -0.673
H29 4.083 0.883 1.062
H30 1.805 -2.674 1.663
H31 0.185 -1.939 -0.084

Bonds of each atom but hydrogen, with their lengths:
C1: N2 1.452, H18 1.089, H19 1.091, H20 1.090
N2: C1 1.452, C3 1.274
C3: N2 1.274, C4 1.510, C11 1.494
C4: C3 1.510, C5 1.509, H21 1.092, H22 1.089
C5: C4 1.509, C6 1.392, C10 1.396
C6: C5 1.392, C7 1.392, H23 1.082
C7: C6 1.392, C8 1.390, H24 1.081
C8: C7 1.390, C9 1.392, H25 1.081
C9: C8 1.392, C10 1.390, H26 1.081
C10: C5 1.396, C9 1.390, H27 1.082
C11: C3 1.494, C12 1.394, C17 1.395
C12: C11 1.394, C13 1.390, H28 1.083
C13: C12 1.390, C14 1.382, H29 1.080
C14: C13 1.382, F15 1.343, C16 1.383
F15: C14 1.343
C16: C14 1.383, C17 1.389, H30 1.079
C17: C11 1.395, C16 1.389, H31 1.082

Double bond: N2=C3
Aromatic bonds: C5:C6, C5:C10, C6:C7, C7:C8, C8:C9, C9:C10, C11:C12, C11:C17, C12:C13, C13:C14, C14:C16, C16:C17

SMILES: C/N=C(/Cc1ccccc1)c1ccc(F)cc1

---

atom x y z
O1 3.471 0.582 0.287
C2 2.436 -0.028 0.177
N3 2.328 -1.385 -0.043
C4 1.034 -1.827 -0.267
O5 0.713 -2.973 -0.435
C6 0.142 -0.589 -0.296
C7 -1.183 -0.760 0.386
C8 -2.328 -0.159 -0.125
C9 -3.524 -0.273 0.575
N10 -3.650 -0.940 1.723
C11 -2.547 -1.525 2.201
C12 -1.308 -1.464 1.580
C13 1.023 0.518 0.308
C14 0.875 1.926 -0.249
C15 0.943 1.990 -1.768
O16 1.988 1.192 -2.300
H17 3.128 -1.995 -0.108
H18 -0.018 -0.385 -1.357
H19 -2.296 0.390 -1.057
H20 -4.425 0.190 0.193
H21 -2.664 -2.071 3.129
H22 -0.462 -1.976 2.019
H23 0.835 0.553 1.387
H24 1.675 2.533 0.181
H25 -0.071 2.359 0.083
H26 0.028 1.600 -2.214
H27 1.038 3.030 -2.089
H28 2.819 1.486 -1.917

Bonds of each atom but hydrogen, with their lengths:
O1: C2 1.206
C2: O1 1.206, N3 1.379, C13 1.520
N3: C2 1.379, C4 1.386, H17 1.008
C4: N3 1.386, O5 1.202, C6 1.526
O5: C4 1.202
C6: C4 1.526, C7 1.500, C13 1.538, H18 1.092
C7: C6 1.500, C8 1.390, C12 1.392
C8: C7 1.390, C9 1.390, H19 1.082
C9: C8 1.390, N10 1.334, H20 1.083
N10: C9 1.334, C11 1.337
C11: N10 1.337, C12 1.387, H21 1.083
C12: C7 1.392, C11 1.387, H22 1.082
C13: C2 1.520, C6 1.538, C14 1.521, H23 1.096
C14: C13 1.521, C15 1.522, H24 1.092, H25 1.092
C15: C14 1.522, O16 1.418, H26 1.090, H27 1.093
O16: C15 1.418, H28 0.961

Double bonds: O1=C2, C4=O5
Aromatic bonds: C7:C8, C7:C12, C8:C9, C9:N10, N10:C11, C11:C12

SMILES: O=C1NC(=O)[C@@H](c2ccncc2)[C@@H]1CCO